# Isomers (calculated, gas phase, 298.15 K)

## C11H12F3N (±3 kJ/mol)

| isomer | enthalpy above the lowest of these (kJ/mol) |
| --- | --- |
| FC(F)(F)[C@@H]1CC[C@H](c2ccncc2)C1 | 0 |
| C/N=C(/CC(F)(F)F)c1ccc(C)cc1 | 46 |
| C/N=C(\C)Cc1ccc(C(F)(F)F)cc1 | 51 |
| N[C@@H]1CC[C@H]1c1ccc(C(F)(F)F)cc1 | 74 |

## C8H11NO3 (±0.9 kJ/mol)

| isomer | enthalpy above the lowest of these (kJ/mol) |
| --- | --- |
| C=C(C)COC(=O)/C=C/C(N)=O | 0 |
| C=C(C)COC(=O)/C=C\C(N)=O | 7 |

## C4H9ClN2 (±0.7 kJ/mol)

| isomer | enthalpy above the lowest of these (kJ/mol) |
| --- | --- |
| CN(C)/C=N/CCl | 0 |
| CN(C)/C=N\CCl | 33 |

## C8H14ClNO3S (±3 kJ/mol)

| isomer | enthalpy above the lowest of these (kJ/mol) |
| --- | --- |
| N[C@@](O)(Cl)[C@@H]1CCC[C@H](C(=O)O)CS1 | 0 |
| CO[C@@H](C[C@@H]1CN[C@@H](Cl)S1)[C@H](O)C=O | 197 |

## C14H19N3O2S (±1.3 kJ/mol)

| isomer | enthalpy above the lowest of these (kJ/mol) |
| --- | --- |
| NN[C@@H]1CCC[C@@H](C#CNS(=O)(=O)c2ccccc2)C1 | 0 |
| NN[C@@H]1CCC[C@H](C#CNS(=O)(=O)c2ccccc2)C1 | 8 |

## C15H22N2O2S (±4 kJ/mol)

| isomer | enthalpy above the lowest of these (kJ/mol) |
| --- | --- |
| C[C@@H]1[C@H]2CCN[C@@H]2CC[C@H]1S(=O)(=O)Nc1ccccc1 | 0 |
| OCC[C@@H]1C[C@@H]2C[C@@H](S)[C@H](OCc3ccncn3)C[C@H]12 | 118 |
| O/N=C(\CCCc1ccccc1)[C@@H]1COCC[C@H](S)N1 | 204 |
| ONc1ccc2c(c1)CC[C@@H](C[C@@H]1CSC[C@@H]1NO)C2 | 252 |